Bond strengths of COc1cocc1-c1ccccc1 (calculated, gas phase, 298.15 K, from a machine-learned potential, ±2 kJ/mol)

bond,radicals formed,bond dissociation enthalpy (kJ/mol)
C-O,[CH3] + [O]c1cocc1-c1ccccc1,247.3
C-H,[CH2]Oc1cocc1-c1ccccc1 + [H],411.8
C-O,C[O] + [c]1cocc1-c1ccccc1,438.1
C-H,COc1cocc1-c1[c]cccc1 + [H],469.7
C-H,COc1cocc1-c1c[c]ccc1 + [H],470.6
C-H,COc1cocc1-c1cc[c]cc1 + [H],472.2
C-H,COc1co[c]c1-c1ccccc1 + [H],498.6
C-H,COc1[c]occ1-c1ccccc1 + [H],504.1
C-C,COc1[c]coc1 + [c]1ccccc1,527.1